Computed acidities of CO[SiH2]C(N)=O (gas phase, 298.15 K, from a machine-learned potential, ±1.8 kJ/mol)

ion formed: atom, deprotonation enthalpy (kJ/mol)
CO[SiH2]C([NH-])=O: N, 1477